**Calculated conformers (isolated molecules, atoms numbered as in the SMILES, hydrogens last, ±0.004 eV)**

**CN(C)[C@H]1NCN[C@H]2CC[C@H]12**

conformer	shape	ΔE (eV)
1	C1-N2-C4-N5 -171°; N2 on C4 equatorial; C9 on C8 equatorial; C10 on C11 equatorial	0.000
2	C1-N2-C4-N5 -172°; N2 on C4 equatorial; C9 on C8 equatorial; C10 on C11 equatorial	0.031
3	C1-N2-C4-N5 -67°; N2 on C4 equatorial; C9 on C8 equatorial; C10 on C11 equatorial	0.075
4	C1-N2-C4-N5 65°; N2 on C4 equatorial; C9 on C8 equatorial; C10 on C11 equatorial	0.091
5	C1-N2-C4-N5 67°; N2 on C4 equatorial; C9 on C8 equatorial; C10 on C11 equatorial	0.122

**CN(C)[C@H]1NCN[C@H]2CC[C@@H]12**

conformer	shape	ΔE (eV)
1	C1-N2-C4-N5 61°; N2 on C4 equatorial; C9 on C8 axial; C10 on C11 axial	0.000
2	C1-N2-C4-N5 168°; N2 on C4 equatorial; C9 on C8 axial; C10 on C11 axial	0.040
3	C1-N2-C4-N5 -60°; N2 on C4 equatorial; C9 on C8 axial; C10 on C11 axial	0.075
4	C1-N2-C4-N5 57°	0.096
5	C1-N2-C4-N5 168°; N2 on C4 equatorial; C9 on C8 axial; C10 on C11 axial	0.146

**CN(C)[C@H]1O[C@H](NN)SC[C@H]1S(=O)(=O)c1cccc2oncc12**

conformer	shape	ΔE (eV)
1	C1-N2-C4-O5 53°; O5-C6-N7-N8 68°; C6-N7-N8-H33 -82°; C10-C11-S12-O13 -148°; C11-S12-C15-C16 -90°; N2 on C4 equatorial; N7 on C6 axial; S12 on C11 axial	0.000
2	C1-N2-C4-O5 67°; O5-C6-N7-N8 -51°; C6-N7-N8-H33 30°; C10-C11-S12-O13 178°; C11-S12-C15-C16 -83°; N2 on C4 axial; N7 on C6 equatorial; S12 on C11 equatorial	0.032
3	C1-N2-C4-O5 78°; O5-C6-N7-N8 74°; C6-N7-N8-H33 35°; C10-C11-S12-O13 179°; C11-S12-C15-C16 -81°	0.043
4	C1-N2-C4-O5 -55°; O5-C6-N7-N8 172°; C6-N7-N8-H33 80°; C10-C11-S12-O13 60°; C11-S12-C15-C16 76°	0.097

**CN(C)[C@H]1O[C@@H](NN)SC[C@H]1S(=O)(=O)c1cccc2oncc12**

conformer	shape	ΔE (eV)
1	C1-N2-C4-O5 54°; O5-C6-N7-N8 -171°; C6-N7-N8-H33 -88°; C10-C11-S12-O13 -150°; C11-S12-C15-C16 -91°; N2 on C4 equatorial; N7 on C6 equatorial; S12 on C11 axial	0.000
2	C1-N2-C4-O5 -72°; O5-C6-N7-N8 -67°; C6-N7-N8-H33 78°; C10-C11-S12-O13 -180°; C11-S12-C15-C16 -83°; N2 on C4 axial; N7 on C6 axial; S12 on C11 equatorial	0.060
3	C1-N2-C4-O5 -175°; O5-C6-N7-N8 -173°; C6-N7-N8-H33 80°; C10-C11-S12-O13 29°; C11-S12-C15-C16 -84°; N2 on C4 axial; N7 on C6 axial; S12 on C11 equatorial; hydrogen bond N7-H···N2 2.20 Å	0.079
4	C1-N2-C4-O5 52°; O5-C6-N7-N8 63°; C6-N7-N8-H33 31°; C10-C11-S12-O13 90°; C11-S12-C15-C16 -101°; N2 on C4 equatorial; N7 on C6 equatorial; S12 on C11 axial	0.085
5	C1-N2-C4-O5 166°; O5-C6-N7-N8 54°; C6-N7-N8-H33 -35°; C10-C11-S12-O13 64°; C11-S12-C15-C16 104°	0.156